Electron affinities of radicals, calculated (isolated molecules, 298.15 K, machine-learned potential, ±0.019 eV)

{"radical": "CCC[C](O)C=O", "anion": "CCC[C-](O)C=O", "electron_affinity_ev": 1.376}
{"radical": "CCCC([O])C=O", "anion": "CCCC([O-])C=O", "electron_affinity_ev": 2.492}